Computed vibrations of COc1ccc(CC(=O)C(=O)CC(C)C)cc1, C14H18O3 (isolated molecules, harmonic):

Frequencies (harmonic, cm-1): 25, 34, 38, 59, 70, 75, 96, 146, 159, 198, 235, 250, 254, 265, 285, 335, 351, 376, 394, 410, 418, 423, 476, 516, 541, 554, 561, 645, 706, 728, 751, 799, 825, 838, 846, 873, 901, 934, 942, 956, 975, 980, 982, 1031, 1032, 1082, 1118, 1136, 1147, 1179, 1183, 1198, 1202, 1213, 1223, 1249, 1284, 1292, 1304, 1334, 1337, 1354, 1373, 1376, 1409, 1426, 1456, 1470, 1480, 1480, 1493, 1501, 1507, 1511, 1517, 1518, 1553, 1628, 1662, 1752, 1760, 3023, 3026, 3029, 3036, 3060, 3079, 3091, 3101, 3105, 3108, 3114, 3122, 3143, 3160, 3176, 3189, 3207, 3221
Zero-point energy: 771.5 kJ/mol
Entropy at 298.15 K (vibrations below 60 cm^-1 counted as 60): 564.3 J/(mol K)
Rotational constants (GHz): 0.682, 0.293, 0.248